Reaction thermochemistry (computed, isolated molecules, 298.15 K, ±2 kJ/mol):

reaction: reaction enthalpy (kJ/mol) | ΔG (kJ/mol)
C=CCCCCO + hydrogen chloride, Cl → OCCCCCCCl: -61.7 | -18.7
C=CCCCCO + hydrogen, [H][H] → CCCCCCO: -125.6 | -90.2
C=CCCCCO + chlorine, ClCl → C=CC(Cl)CCCO + hydrogen chloride, Cl: -129.8 | -125.9
C=CCCCCO + chlorine, ClCl → C=CCCC(Cl)CO + hydrogen chloride, Cl: -139.0 | -134.0
C=CCCCCOC + water, O → COCCCCC(C)O: -49.2 | -3.7
C=CCCCCOC + hydrogen, [H][H] → CCCCCCOC: -123.0 | -87.5
C=CCCCCOC + methane, C → propene, C=CC + CCCCOC: 10.5 | 1.9
C=CCCCCOC + hydrogen bromide, Br → COCCCCC(C)Br: -82.5 | -36.4
C=CCCCF + water, O → OCCCCCF: -32.7 | 12.8
C=CCCCF + bromine, BrBr → FCCCC(Br)CBr: -125.0 | -77.6
C=CCCCF + hydrogen bromide, Br → CC(Br)CCCF: -83.8 | -38.1
C=CCCCF + hydrogen chloride, Cl → FCCCCCCl: -61.3 | -17.2
C=CCCCOC + hydrogen bromide, Br → COCCCCCBr: -69.7 | -22.8
C=CCCCOC + chlorine, ClCl → C=CC(Cl)CCOC + hydrogen chloride, Cl: -130.3 | -127.6
C=CCCCOC + hydrogen chloride, Cl → COCCCC(C)Cl: -76.6 | -29.9
C=CCCCOC + methane, C → C=CCCC + dimethyl ether, COC: 25.1 | 18.3
C=CCCCOC(C)=O + hydrogen, [H][H] → CCCCCOC(C)=O: -124.5 | -89.5
C=CCCCOC(C)=O + bromine, BrBr → CC(=O)OCCCC(Br)CBr: -126.0 | -74.3
C=CCCCOC(C)=O + hydrogen bromide, Br → CC(=O)OCCCC(C)Br: -82.6 | -34.5
C=CCCCOC(C)=O + chlorine, ClCl → C=CCCCOC(=O)CCl + hydrogen chloride, Cl: -98.0 | -92.9
C=CCCC[N+](=O)[O-] + chlorine, ClCl → C=CC(Cl)CC[N+](=O)[O-] + hydrogen chloride, Cl: -124.4 | -121.6
C=CCCC[N+](=O)[O-] + 3 hydrogen, [H][H] → C=CCCCN + 2 water, O: -424.8 | -411.1
C=CCCC[N+](=O)[O-] + hydrogen chloride, Cl → O=[N+]([O-])CCCCCCl: -59.7 | -14.6
C=CCCC[N+](=O)[O-] + water, O → O=[N+]([O-])CCCCCO: -33.8 | 13.7
C=CCCOC + hydrogen bromide, Br → COCCCCBr: -74.0 | -27.1
C=CCCOC + hydrogen chloride, Cl → COCCCCCl: -64.7 | -18.2
C=CCCOC + water, O → COCCC(C)O: -61.1 | -11.7
C=CCCOC + hydrogen, [H][H] → CCCCOC: -126.6 | -90.3
C=CCCSC + water, O → CSCCC(C)O: -59.2 | -8.1
C=CCCSC + hydrogen peroxide, OO → C=CCCS(C)=O + water, O: -220.9 | -214.2
C=CCCSC + hydrogen chloride, Cl → CSCCC(C)Cl: -78.0 | -30.8
C=CCCSC + methane, C → propene, C=CC + CCSC: 9.9 | 2.8
C=CCC[SiH3] + water, O → OCCCC[SiH3]: -35.0 | 10.5
C=CCC[SiH3] + hydrogen, [H][H] → CCCC[SiH3]: -126.9 | -90.7
C=CCC[SiH3] + hydrogen bromide, Br → CC(Br)CC[SiH3]: -84.5 | -38.9
C=CCC[SiH3] + hydrogen chloride, Cl → [SiH3]CCCCCl: -62.5 | -18.6
CC#CCC + methane, C → ethane, CC + CC#CC: 8.9 | 10.0
CC#CCC + hydrogen, [H][H] → CC=CCC: -160.2 | -119.9
CC#CCC + chlorine, ClCl → CC#CCCCl + hydrogen chloride, Cl: -119.3 | -118.0
CC#CCC + methane, C → ethylacetylene, C#CCC + ethane, CC: 27.3 | 28.5
CC#CCCC + chlorine, ClCl → CC#CC(Cl)CC + hydrogen chloride, Cl: -117.8 | -115.9
CC#CCCC + hydrogen, [H][H] → CC=CCCC: -159.5 | -119.7
CC#CCCC + chlorine, ClCl → CC#CCCCCl + hydrogen chloride, Cl: -122.5 | -119.5
CC#CCCC + methane, C → C#CCCC + ethane, CC: 27.4 | 28.6
CC#CCCCN + hydrogen, [H][H] → CC=CCCCN: -158.3 | -119.8
CC#CCCCN + methane, C → CC#CCC + ethylamine, CCN: 13.0 | 3.9
CC#CCCCN + methane, C → CC#CCCC + methylamine, CN: 19.5 | 10.7
CC#CCCCN + chlorine, ClCl → CC#CCCC(N)Cl + hydrogen chloride, Cl: -152.9 | -150.3